## Electron affinities of radicals (calculated, gas phase, 298.15 K, ±0.5 kcal/mol)

| radical | anion | electron affinity (kcal/mol) |
| --- | --- | --- |
| [CH2]C(=O)CC(O)CF | [CH2-]C(=O)CC(O)CF | 57.0 |
| CC(=O)[CH]C(O)CF | CC(=O)[CH-]C(O)CF | 56.2 |
| CC(=O)CC([O])CF | CC(=O)CC([O-])CF | 62.5 |
| [CH2]C(=O)CC(O)CS | [CH2-]C(=O)CC(O)CS | 58.8 |
| CC(=O)[CH]C(O)CS | CC(=O)[CH-]C(O)CS | 57.1 |
| CC(=O)CC(O)C[S] | CC(=O)CC(O)C[S-] | 61.3 |
| [CH2]C(=O)CC(O)S(C)(=O)=O | [CH2-]C(=O)CC(O)S(C)(=O)=O | 65.4 |
| CC(=O)[CH]C(O)S(C)(=O)=O | CC(=O)[CH-]C(O)S(C)(=O)=O | 68.9 |
| CC(=O)C[C](O)S(C)(=O)=O | CC(=O)C[C-](O)S(C)(=O)=O | 42.5 |
| CC(=O)CC([O])S(C)(=O)=O | CC(=O)CC([O-])S(C)(=O)=O | 82.3 |
| [CH2]S(=O)(=O)C(O)CC(C)=O | [CH2-]S(=O)(=O)C(O)CC(C)=O | 60.0 |
| [CH2]C(=O)CC(O)[SiH3] | [CH2-]C(=O)CC(O)[SiH3] | 56.5 |
| CC(=O)[CH]C(O)[SiH3] | CC(=O)[CH-]C(O)[SiH3] | 51.6 |
| CC(=O)CC([O])[SiH3] | CC(=O)CC([O-])[SiH3] | 53.7 |
| [CH2]C(=O)CC(O)c1ccc(C)cc1 | [CH2-]C(=O)CC(O)c1ccc(C)cc1 | 57.1 |
| CC(=O)[CH]C(O)c1ccc(C)cc1 | CC(=O)[CH-]C(O)c1ccc(C)cc1 | 54.4 |
| CC(=O)CC([O])c1ccc(C)cc1 | CC(=O)CC([O-])c1ccc(C)cc1 | 62.5 |
| [CH2]C(=O)CC(O)c1cccs1 | [CH2-]C(=O)CC(O)c1cccs1 | 59.4 |
| CC(=O)[CH]C(O)c1cccs1 | CC(=O)[CH-]C(O)c1cccs1 | 56.5 |
| CC(=O)CC([O])c1cccs1 | CC(=O)CC([O-])c1cccs1 | 65.8 |
| [CH2]C(=O)CCC(O)O | [CH2-]C(=O)CCC(O)O | 58.0 |
| CC(=O)[CH]CC(O)O | CC(=O)[CH-]CC(O)O | 56.7 |
| CC(=O)CCC([O])O | CC(=O)CCC([O-])O | 63.6 |
| [CH2]C(=O)NC(O)CC=O | [CH2-]C(=O)NC(O)CC=O | 49.0 |
| CC(=O)[N]C(O)CC=O | CC(=O)[N-]C(O)CC=O | 75.6 |
| CC(=O)NC([O])CC=O | CC(=O)NC([O-])CC=O | 68.4 |
| CC(=O)NC(O)[CH]C=O | CC(=O)NC(O)[CH-]C=O | 62.4 |